# Geometry and vibrations of CC(=O)N[C@@H]1CCCCC[C@@H]([C@@H](O)c2ccnc3[nH]ccc23)N1, C17H24N4O2, computed (gas phase, Å, at the energy minimum)

47
CC(=O)N[C@@H]1CCCCC[C@@H]([C@@H](O)c2ccnc3[nH]ccc23)N1 C17H24N4O2
C 2.265 -0.979 -1.146
H -4.083 -1.601 0.008
H -1.817 1.698 -1.416
H 0.085 -1.461 2.539
H -2.747 -1.950 -1.064
C -1.660 0.680 -1.045
N 2.831 -1.378 -3.282
C 2.354 -0.610 3.342
C -0.584 0.737 0.047
N -1.146 1.189 1.322
H 1.399 1.831 1.407
H 2.187 -1.074 -0.078
C 2.173 -0.178 -3.285
O 1.671 1.584 0.514
C 0.849 2.088 -2.850
H 0.318 3.024 -2.748
H 0.178 2.690 -0.411
C -2.201 -1.759 1.005
C -2.334 -0.830 2.221
C -3.008 0.134 -0.594
H 2.180 -1.683 3.309
N 0.016 -0.470 2.692
H -1.155 -1.862 0.713
C 1.287 1.689 -4.121
H -2.333 -1.424 3.138
H -3.293 -0.313 2.189
H -1.281 0.097 -1.888
H 2.791 -0.339 4.299
H 3.381 -2.786 -1.776
C 1.794 0.108 -1.953
C 1.101 0.197 3.133
C -1.244 0.226 2.399
H 1.091 2.320 -4.978
N 1.945 0.558 -4.368
H -3.366 0.744 0.236
C 1.086 1.297 -1.736
H -1.482 0.812 3.286
H -0.132 -0.249 0.171
H 3.217 -1.811 -4.099
H 3.060 -0.336 2.559
C 2.887 -1.855 -1.992
H -3.718 0.277 -1.411
H -0.646 1.992 1.679
H -2.520 -2.762 1.295
C 0.569 1.664 -0.374
O 1.079 1.413 3.315
C -3.043 -1.342 -0.206

Vibrational wavenumbers, cm⁻¹: 27, 32, 50, 68, 77, 99, 104, 134, 150, 173, 176, 196, 221, 225, 251, 262, 273, 296, 321, 356, 377, 399, 426, 437, 445, 450, 470, 493, 508, 546, 566, 573, 608, 613, 622, 623, 629, 665, 714, 729, 735, 752, 764, 812, 818, 838, 844, 851, 873, 875, 903, 911, 951, 967, 976, 987, 1016, 1024, 1032, 1045, 1059, 1063, 1082, 1092, 1100, 1113, 1128, 1136, 1143, 1148, 1183, 1202, 1223, 1231, 1242, 1264, 1271, 1274, 1284, 1306, 1321, 1323, 1338, 1348, 1359, 1366, 1376, 1392, 1393, 1396, 1400, 1405, 1410, 1421, 1437, 1442, 1452, 1478, 1479, 1483, 1490, 1492, 1503, 1513, 1519, 1541, 1549, 1553, 1631, 1642, 1709, 2980, 3015, 3019, 3036, 3041, 3044, 3052, 3057, 3058, 3070, 3077, 3082, 3090, 3097, 3133, 3154, 3174, 3192, 3255, 3273, 3552, 3642, 3686, 3715
Zero-point energy: 253.8 kcal/mol
Entropy at 298.15 K (vibrations below 60 cm^-1 counted as 60): 617.7 J/(mol K)
Rotational constants (GHz): 0.374, 0.200, 0.171